Bond strengths (calculated, gas phase, 298.15 K, some bonds left out, machine-learned potential, ±0.6 kcal/mol)

COC(=O)C1CCCC(NC(C)=O)C1

{"bond": "C-O", "radicals_formed": "methyl radical, [CH3] + CC(=O)NC1CCCC(C([O])=O)C1", "bond_dissociation_enthalpy_kcal_per_mol": 87.9}
{"bond": "C-O", "radicals_formed": "methoxy radical, C[O] + CC(=O)NC1CCCC([C]=O)C1", "bond_dissociation_enthalpy_kcal_per_mol": 100.5}
{"bond": "C-C", "radicals_formed": "CO[C]=O + CC(=O)NC1C[CH]CCC1", "bond_dissociation_enthalpy_kcal_per_mol": 93.0}
{"bond": "C-N", "radicals_formed": "COC(=O)C1C[CH]CCC1 + CC([NH])=O", "bond_dissociation_enthalpy_kcal_per_mol": 96.7}
{"bond": "C-N", "radicals_formed": "COC(=O)C1CCCC([NH])C1 + acetyl radical, C[C]=O", "bond_dissociation_enthalpy_kcal_per_mol": 97.3}
{"bond": "C-C", "radicals_formed": "COC(=O)C1CCCC(N[C]=O)C1 + methyl radical, [CH3]", "bond_dissociation_enthalpy_kcal_per_mol": 88.2}
{"bond": "C-H", "radicals_formed": "COC(=O)[C]1CCCC(NC(C)=O)C1 + hydrogen atom, [H]", "bond_dissociation_enthalpy_kcal_per_mol": 91.4}
{"bond": "C-H", "radicals_formed": "COC(=O)C1[CH]CCC(NC(C)=O)C1 + hydrogen atom, [H]", "bond_dissociation_enthalpy_kcal_per_mol": 100.7}
{"bond": "C-H", "radicals_formed": "COC(=O)C1C[CH]CC(NC(C)=O)C1 + hydrogen atom, [H]", "bond_dissociation_enthalpy_kcal_per_mol": 98.2}
{"bond": "C-H", "radicals_formed": "COC(=O)C1CC[CH]C(NC(C)=O)C1 + hydrogen atom, [H]", "bond_dissociation_enthalpy_kcal_per_mol": 100.0}
{"bond": "C-H", "radicals_formed": "COC(=O)C1CCC[C](NC(C)=O)C1 + hydrogen atom, [H]", "bond_dissociation_enthalpy_kcal_per_mol": 93.8}
{"bond": "N-H", "radicals_formed": "COC(=O)C1CCCC([N]C(C)=O)C1 + hydrogen atom, [H]", "bond_dissociation_enthalpy_kcal_per_mol": 107.7}
{"bond": "C-H", "radicals_formed": "[CH2]C(=O)NC1CCCC(C(=O)OC)C1 + hydrogen atom, [H]", "bond_dissociation_enthalpy_kcal_per_mol": 98.7}
{"bond": "C-H", "radicals_formed": "COC(=O)C1[CH]C(NC(C)=O)CCC1 + hydrogen atom, [H]", "bond_dissociation_enthalpy_kcal_per_mol": 100.3}

C#Cc1ccc2c(C(=O)OC)c[nH]c2c1

{"bond": "C-C", "radicals_formed": "[C]#C + COC(=O)c1c[nH]c2c[c]ccc12", "bond_dissociation_enthalpy_kcal_per_mol": 140.3}
{"bond": "C-C", "radicals_formed": "C#Cc1ccc2[c]c[nH]c2c1 + CO[C]=O", "bond_dissociation_enthalpy_kcal_per_mol": 117.2}
{"bond": "C-O", "radicals_formed": "C#Cc1ccc2c([C]=O)c[nH]c2c1 + methoxy radical, C[O]", "bond_dissociation_enthalpy_kcal_per_mol": 99.7}
{"bond": "C-O", "radicals_formed": "C#Cc1ccc2c(C([O])=O)c[nH]c2c1 + methyl radical, [CH3]", "bond_dissociation_enthalpy_kcal_per_mol": 87.8}
{"bond": "C-H", "radicals_formed": "[C]#Cc1ccc2c(C(=O)OC)c[nH]c2c1 + hydrogen atom, [H]", "bond_dissociation_enthalpy_kcal_per_mol": 128.7}
{"bond": "C-H", "radicals_formed": "C#Cc1[c]cc2c(C(=O)OC)c[nH]c2c1 + hydrogen atom, [H]", "bond_dissociation_enthalpy_kcal_per_mol": 114.2}
{"bond": "C-H", "radicals_formed": "C#Cc1c[c]c2c(C(=O)OC)c[nH]c2c1 + hydrogen atom, [H]", "bond_dissociation_enthalpy_kcal_per_mol": 114.6}
{"bond": "C-H", "radicals_formed": "C#Cc1ccc2c(C(=O)O[CH2])c[nH]c2c1 + hydrogen atom, [H]", "bond_dissociation_enthalpy_kcal_per_mol": 98.9}
{"bond": "C-H", "radicals_formed": "C#Cc1ccc2c(C(=O)OC)[c][nH]c2c1 + hydrogen atom, [H]", "bond_dissociation_enthalpy_kcal_per_mol": 120.3}
{"bond": "N-H", "radicals_formed": "C#Cc1ccc2c(c1)[N]C=C2C(=O)OC + hydrogen atom, [H]", "bond_dissociation_enthalpy_kcal_per_mol": 93.8}
{"bond": "C-H", "radicals_formed": "C#Cc1[c]c2[nH]cc(C(=O)OC)c2cc1 + hydrogen atom, [H]", "bond_dissociation_enthalpy_kcal_per_mol": 115.0}

C#CCC(=O)C=CCOC(C)=O

{"bond": "C-C", "radicals_formed": "[C]#C + [CH2]C(=O)C=CCOC(C)=O", "bond_dissociation_enthalpy_kcal_per_mol": 118.3}
{"bond": "C-C", "radicals_formed": "C#C[CH2] + CC(=O)OCC=C[C]=O", "bond_dissociation_enthalpy_kcal_per_mol": 71.2}
{"bond": "C-C", "radicals_formed": "C#CC[C]=O + [CH]=CCOC(C)=O", "bond_dissociation_enthalpy_kcal_per_mol": 97.7}
{"bond": "C-C", "radicals_formed": "[CH]=CC(=O)CC#C + [CH2]OC(C)=O", "bond_dissociation_enthalpy_kcal_per_mol": 100.7}
{"bond": "C-O", "radicals_formed": "C#CCC(=O)C=C[CH2] + CC([O])=O", "bond_dissociation_enthalpy_kcal_per_mol": 70.1}
{"bond": "C-O", "radicals_formed": "C#CCC(=O)C=CC[O] + acetyl radical, C[C]=O", "bond_dissociation_enthalpy_kcal_per_mol": 99.9}
{"bond": "C-C", "radicals_formed": "C#CCC(=O)C=CCO[C]=O + methyl radical, [CH3]", "bond_dissociation_enthalpy_kcal_per_mol": 94.8}
{"bond": "C-H", "radicals_formed": "[C]#CCC(=O)C=CCOC(C)=O + hydrogen atom, [H]", "bond_dissociation_enthalpy_kcal_per_mol": 133.6}
{"bond": "C-H", "radicals_formed": "C#C[CH]C(=O)C=CCOC(C)=O + hydrogen atom, [H]", "bond_dissociation_enthalpy_kcal_per_mol": 83.6}
{"bond": "C-H", "radicals_formed": "C#CCC(=O)[C]=CCOC(C)=O + hydrogen atom, [H]", "bond_dissociation_enthalpy_kcal_per_mol": 110.5}
{"bond": "C-H", "radicals_formed": "C#CCC(=O)C=[C]COC(C)=O + hydrogen atom, [H]", "bond_dissociation_enthalpy_kcal_per_mol": 110.0}
{"bond": "C-H", "radicals_formed": "C#CCC(=O)C=C[CH]OC(C)=O + hydrogen atom, [H]", "bond_dissociation_enthalpy_kcal_per_mol": 79.2}
{"bond": "C-H", "radicals_formed": "C#CCC(=O)C=CCOC([CH2])=O + hydrogen atom, [H]", "bond_dissociation_enthalpy_kcal_per_mol": 99.0}

CC(=O)Oc1cc(C(=O)O)ccn1

{"bond": "C-C", "radicals_formed": "methyl radical, [CH3] + O=[C]Oc1cc(C(=O)O)ccn1", "bond_dissociation_enthalpy_kcal_per_mol": 92.8}
{"bond": "C-O", "radicals_formed": "acetyl radical, C[C]=O + [O]c1cc(C(=O)O)ccn1", "bond_dissociation_enthalpy_kcal_per_mol": 81.1}
{"bond": "C-O", "radicals_formed": "CC([O])=O + O=C(O)c1c[c]ncc1", "bond_dissociation_enthalpy_kcal_per_mol": 98.4}
{"bond": "C-C", "radicals_formed": "CC(=O)Oc1c[c]ccn1 + O=[C]O", "bond_dissociation_enthalpy_kcal_per_mol": 104.8}
{"bond": "C-O", "radicals_formed": "CC(=O)Oc1cc([C]=O)ccn1 + hydroxyl radical, [OH]", "bond_dissociation_enthalpy_kcal_per_mol": 110.4}
{"bond": "C-H", "radicals_formed": "[CH2]C(=O)Oc1cc(C(=O)O)ccn1 + hydrogen atom, [H]", "bond_dissociation_enthalpy_kcal_per_mol": 98.7}
{"bond": "C-H", "radicals_formed": "CC(=O)Oc1[c]c(C(=O)O)ccn1 + hydrogen atom, [H]", "bond_dissociation_enthalpy_kcal_per_mol": 115.8}
{"bond": "O-H", "radicals_formed": "CC(=O)Oc1cc(C([O])=O)ccn1 + hydrogen atom, [H]", "bond_dissociation_enthalpy_kcal_per_mol": 110.6}
{"bond": "C-H", "radicals_formed": "CC(=O)Oc1cc(C(=O)O)[c]cn1 + hydrogen atom, [H]", "bond_dissociation_enthalpy_kcal_per_mol": 115.6}
{"bond": "C-H", "radicals_formed": "CC(=O)Oc1cc(C(=O)O)c[c]n1 + hydrogen atom, [H]", "bond_dissociation_enthalpy_kcal_per_mol": 108.8}

NC(=O)CC(=O)CBr

{"bond": "C-N", "radicals_formed": "amino radical, [NH2] + O=[C]CC(=O)CBr", "bond_dissociation_enthalpy_kcal_per_mol": 100.4}
{"bond": "C-C", "radicals_formed": "N[C]=O + [CH2]C(=O)CBr", "bond_dissociation_enthalpy_kcal_per_mol": 81.4}
{"bond": "C-C", "radicals_formed": "[CH2]C(N)=O + O=[C]CBr", "bond_dissociation_enthalpy_kcal_per_mol": 80.2}
{"bond": "C-C", "radicals_formed": "NC(=O)C[C]=O + [CH2]Br", "bond_dissociation_enthalpy_kcal_per_mol": 82.1}
{"bond": "C-Br", "radicals_formed": "[CH2]C(=O)CC(N)=O + bromine atom, [Br]", "bond_dissociation_enthalpy_kcal_per_mol": 61.7}
{"bond": "N-H", "radicals_formed": "[NH]C(=O)CC(=O)CBr + hydrogen atom, [H]", "bond_dissociation_enthalpy_kcal_per_mol": 114.0}
{"bond": "C-H", "radicals_formed": "NC(=O)[CH]C(=O)CBr + hydrogen atom, [H]", "bond_dissociation_enthalpy_kcal_per_mol": 91.0}
{"bond": "C-H", "radicals_formed": "NC(=O)CC(=O)[CH]Br + hydrogen atom, [H]", "bond_dissociation_enthalpy_kcal_per_mol": 91.1}

N#CCOC(=O)NCCc1ccccc1

{"bond": "C-C", "radicals_formed": "[C]#N + [CH2]OC(=O)NCCc1ccccc1", "bond_dissociation_enthalpy_kcal_per_mol": 115.4}
{"bond": "C-O", "radicals_formed": "[CH2]C#N + [O]C(=O)NCCc1ccccc1", "bond_dissociation_enthalpy_kcal_per_mol": 77.8}
{"bond": "C-O", "radicals_formed": "N#CC[O] + O=[C]NCCc1ccccc1", "bond_dissociation_enthalpy_kcal_per_mol": 101.3}
{"bond": "C-N", "radicals_formed": "N#CCO[C]=O + [NH]CCc1ccccc1", "bond_dissociation_enthalpy_kcal_per_mol": 106.5}
{"bond": "C-N", "radicals_formed": "N#CCOC([NH])=O + [CH2]Cc1ccccc1", "bond_dissociation_enthalpy_kcal_per_mol": 100.6}
{"bond": "C-C", "radicals_formed": "[CH2]NC(=O)OCC#N + benzyl radical, [CH2]c1ccccc1", "bond_dissociation_enthalpy_kcal_per_mol": 74.5}
{"bond": "C-C", "radicals_formed": "[CH2]CNC(=O)OCC#N + phenyl radical, [c]1ccccc1", "bond_dissociation_enthalpy_kcal_per_mol": 105.6}
{"bond": "C-H", "radicals_formed": "N#C[CH]OC(=O)NCCc1ccccc1 + hydrogen atom, [H]", "bond_dissociation_enthalpy_kcal_per_mol": 90.5}
{"bond": "N-H", "radicals_formed": "N#CCOC(=O)[N]CCc1ccccc1 + hydrogen atom, [H]", "bond_dissociation_enthalpy_kcal_per_mol": 110.5}
{"bond": "C-H", "radicals_formed": "N#CCOC(=O)N[CH]Cc1ccccc1 + hydrogen atom, [H]", "bond_dissociation_enthalpy_kcal_per_mol": 95.3}
{"bond": "C-H", "radicals_formed": "N#CCOC(=O)NC[CH]c1ccccc1 + hydrogen atom, [H]", "bond_dissociation_enthalpy_kcal_per_mol": 91.5}
{"bond": "C-H", "radicals_formed": "N#CCOC(=O)NCCc1[c]cccc1 + hydrogen atom, [H]", "bond_dissociation_enthalpy_kcal_per_mol": 112.2}
{"bond": "C-H", "radicals_formed": "N#CCOC(=O)NCCc1c[c]ccc1 + hydrogen atom, [H]", "bond_dissociation_enthalpy_kcal_per_mol": 112.5}
{"bond": "C-H", "radicals_formed": "N#CCOC(=O)NCCc1cc[c]cc1 + hydrogen atom, [H]", "bond_dissociation_enthalpy_kcal_per_mol": 112.9}

C=CC1COC(CC)C1

{"bond": "C-C", "radicals_formed": "vinyl radical, [CH]=C + CCC1C[CH]CO1", "bond_dissociation_enthalpy_kcal_per_mol": 98.6}
{"bond": "C-C", "radicals_formed": "C=CC1C[CH]OC1 + ethyl radical, [CH2]C", "bond_dissociation_enthalpy_kcal_per_mol": 85.2}
{"bond": "C-C", "radicals_formed": "[CH2]C1CC(C=C)CO1 + methyl radical, [CH3]", "bond_dissociation_enthalpy_kcal_per_mol": 90.6}
{"bond": "C-H", "radicals_formed": "[CH]=CC1COC(CC)C1 + hydrogen atom, [H]", "bond_dissociation_enthalpy_kcal_per_mol": 111.3}
{"bond": "C-H", "radicals_formed": "C=[C]C1COC(CC)C1 + hydrogen atom, [H]", "bond_dissociation_enthalpy_kcal_per_mol": 108.2}
{"bond": "C-H", "radicals_formed": "C=C[C]1COC(CC)C1 + hydrogen atom, [H]", "bond_dissociation_enthalpy_kcal_per_mol": 82.9}
{"bond": "C-H", "radicals_formed": "C=CC1[CH]OC(CC)C1 + hydrogen atom, [H]", "bond_dissociation_enthalpy_kcal_per_mol": 93.2}
{"bond": "C-H", "radicals_formed": "C=CC1CO[C](CC)C1 + hydrogen atom, [H]", "bond_dissociation_enthalpy_kcal_per_mol": 93.0}
{"bond": "C-H", "radicals_formed": "C=CC1COC([CH]C)C1 + hydrogen atom, [H]", "bond_dissociation_enthalpy_kcal_per_mol": 99.7}
{"bond": "C-H", "radicals_formed": "[CH2]CC1CC(C=C)CO1 + hydrogen atom, [H]", "bond_dissociation_enthalpy_kcal_per_mol": 101.7}
{"bond": "C-H", "radicals_formed": "C=CC1[CH]C(CC)OC1 + hydrogen atom, [H]", "bond_dissociation_enthalpy_kcal_per_mol": 98.4}

CC(=O)Oc1nccs1

{"bond": "C-O", "radicals_formed": "acetyl radical, C[C]=O + [O]c1nccs1", "bond_dissociation_enthalpy_kcal_per_mol": 64.5}
{"bond": "C-O", "radicals_formed": "CC([O])=O + [c]1nccs1", "bond_dissociation_enthalpy_kcal_per_mol": 97.3}
{"bond": "C-H", "radicals_formed": "[CH2]C(=O)Oc1nccs1 + hydrogen atom, [H]", "bond_dissociation_enthalpy_kcal_per_mol": 98.7}
{"bond": "C-H", "radicals_formed": "CC(=O)Oc1n[c]cs1 + hydrogen atom, [H]", "bond_dissociation_enthalpy_kcal_per_mol": 114.8}
{"bond": "C-H", "radicals_formed": "CC(=O)Oc1nc[c]s1 + hydrogen atom, [H]", "bond_dissociation_enthalpy_kcal_per_mol": 118.4}